Isomers (computed, isolated molecules, 298.15 K)

C9H11NO2 (±0.9 kJ/mol)

isomer,relative enthalpy (kJ/mol)
C=C[C@@H](C#CC)O/C=C/C(N)=O,0
C=C[C@@H](C#CC)O/C=C\C(N)=O,0

C8H7F3O3 (±1 kJ/mol)

isomer,relative enthalpy (kJ/mol)
FC(F)(F)OCO/C=C\c1ccco1,0
FC(F)(F)OCO/C=C/c1ccco1,1

C10H13F2N3O2 (±3 kJ/mol)

isomer,relative enthalpy (kJ/mol)
O=C(c1cn[nH]n1)[C@@H]1CC[C@@H](C(F)F)CCO1,0
FC(F)(OC[C@@]12CC[C@@H]1CCO2)c1nnc[nH]1,20

C14H16O (±1 kJ/mol)

isomer,relative enthalpy (kJ/mol)
CC(=O)c1cccc(/C=C/CC2CC2)c1,0
CC(=O)c1cccc(/C=C\CC2CC2)c1,8

C9H12N2O (±0.9 kJ/mol)

isomer,relative enthalpy (kJ/mol)
C/N=C(\Cc1ccncc1)OC,0
C/N=C(/Cc1ccncc1)OC,15

C9H12O4 (±1 kJ/mol)

isomer,relative enthalpy (kJ/mol)
COC(=O)[C@@H]1C[C@@H](C2CC2)OC1=O,0
COC(=O)[C@@H]1C[C@H](C2CC2)OC1=O,0

C4H4F3N5O (±2 kJ/mol)

isomer,relative enthalpy (kJ/mol)
CC(=O)N(c1nn[nH]n1)C(F)(F)F,0
NNc1ncnnc1OC(F)(F)F,66
NNc1nncnc1OC(F)(F)F,73

C9H9F3N2 (±1 kJ/mol)

isomer,relative enthalpy (kJ/mol)
N[N@@]1C[C@@H]1c1ccc(C(F)(F)F)cc1,0
N[N@@]1C[C@H]1c1ccc(C(F)(F)F)cc1,14